Calculated conformers (isolated molecules, atoms numbered as in the SMILES, hydrogens last, ±0.1 kcal/mol)

**CC(C)(C)[C@@H]1COC(=O)[C@H]1CO**

conformer: shape | relative energy (kcal/mol)
1: C1-C2-C5-C6 -58°; C8-C10-C11-O12 -66°; C10-C11-O12-H28 54°; hydrogen bond O12-H···O9 2.05 Å | 0.00
2: C1-C2-C5-C6 -174°; C8-C10-C11-O12 56°; C10-C11-O12-H28 -76° | 0.56
3: C1-C2-C5-C6 58°; C8-C10-C11-O12 -65°; C10-C11-O12-H28 45°; hydrogen bond O12-H···O9 2.12 Å | 0.74
4: C1-C2-C5-C6 178°; C8-C10-C11-O12 -178°; C10-C11-O12-H28 176° | 2.37
5: C1-C2-C5-C6 -63°; C8-C10-C11-O12 180°; C10-C11-O12-H28 72° | 2.41

**N#C[C@@H]1C[C@@H](CO)CC[C@@H]1F**

1: C4-C5-C6-O7 61°; C5-C6-O7-H18 180°; C2 on C3 axial; C6 on C5 equatorial; F11 on C10 equatorial | 0.00
2: C4-C5-C6-O7 -58°; C5-C6-O7-H18 -68°; C2 on C3 axial; C6 on C5 equatorial; F11 on C10 equatorial | 0.27
3: C4-C5-C6-O7 -59°; C5-C6-O7-H18 -176°; C2 on C3 axial; C6 on C5 equatorial; F11 on C10 equatorial | 0.50
4: C4-C5-C6-O7 -63°; C5-C6-O7-H18 77°; C2 on C3 axial; C6 on C5 equatorial; F11 on C10 equatorial | 1.47
5: C4-C5-C6-O7 63°; C5-C6-O7-H18 180°; C2 on C3 equatorial; C6 on C5 axial; F11 on C10 axial | 1.65

**N#C[C@@H]1C[C@H](CO)CC[C@H]1F**

1: C4-C5-C6-O7 61°; C5-C6-O7-H18 -179°; C2 on C3 equatorial; C6 on C5 equatorial; F11 on C10 equatorial | 0.00
2: C4-C5-C6-O7 176°; C5-C6-O7-H18 -179°; C2 on C3 equatorial; C6 on C5 equatorial; F11 on C10 equatorial | 0.10
3: C4-C5-C6-O7 59°; C5-C6-O7-H18 71°; C2 on C3 equatorial; C6 on C5 equatorial; F11 on C10 equatorial | 0.49
4: C4-C5-C6-O7 174°; C5-C6-O7-H18 77°; C2 on C3 equatorial; C6 on C5 equatorial; F11 on C10 equatorial | 0.77
5: C4-C5-C6-O7 55°; C5-C6-O7-H18 -158°; C2 on C3 axial; C6 on C5 axial; F11 on C10 axial | 0.97

**CS(=O)(=O)[C@@H]1CN(/C(F)=N/O)C[C@@H](F)[C@@H]1C#N**

1: C1-S2-C5-C6 48°; C6-N7-C8-F9 47°; C8-N10-O11-H24 178° | 0.00
2: C1-S2-C5-C6 -79°; C6-N7-C8-F9 46°; C8-N10-O11-H24 180° | 1.23
3: C1-S2-C5-C6 -76°; C6-N7-C8-F9 178°; C8-N10-O11-H24 179° | 1.42
4: C1-S2-C5-C6 -177°; C6-N7-C8-F9 46°; C8-N10-O11-H24 -180° | 2.66
5: C1-S2-C5-C6 -176°; C6-N7-C8-F9 176°; C8-N10-O11-H24 -179° | 2.98

**CS(=O)(=O)[C@@H]1CN(/C(F)=N/O)C[C@@H](F)[C@H]1C#N**

1: C1-S2-C5-C6 -155°; C6-N7-C8-F9 47°; C8-N10-O11-H24 180° | 0.00
2: C1-S2-C5-C6 -155°; C6-N7-C8-F9 176°; C8-N10-O11-H24 -178° | 0.41
3: C1-S2-C5-C6 -55°; C6-N7-C8-F9 -178°; C8-N10-O11-H24 -178° | 2.26
4: C1-S2-C5-C6 -52°; C6-N7-C8-F9 -47°; C8-N10-O11-H24 -179° | 2.52
5: C1-S2-C5-C6 -55°; C6-N7-C8-F9 -171°; C8-N10-O11-H24 5° | 3.25

**CS(=O)(=O)[C@@H]1CN(/C(F)=N/O)C[C@H](F)[C@@H]1C#N**

1: C1-S2-C5-C6 49°; C6-N7-C8-F9 176°; C8-N10-O11-H24 -180° | 0.00
2: C1-S2-C5-C6 50°; C6-N7-C8-F9 48°; C8-N10-O11-H24 179° | 0.24
3: C1-S2-C5-C6 -78°; C6-N7-C8-F9 -179°; C8-N10-O11-H24 177° | 1.06
4: C1-S2-C5-C6 -79°; C6-N7-C8-F9 -45°; C8-N10-O11-H24 -177° | 1.83
5: C1-S2-C5-C6 -75°; C6-N7-C8-F9 177°; C8-N10-O11-H24 178° | 2.47